Isomers of C12H10N2O2S, calculated (gas phase, 298.15 K, ±3 kJ/mol)

isomer: enthalpy above the lowest of these (kJ/mol)
C=C[C@H](S/C=C/c1ccc(C#N)cc1)[N+](=O)[O-]: 219
O=C(Cc1cccs1)O/N=C/c1ccncc1: 0
O=[N+]([O-])c1ccc(C/N=C/c2cccs2)cc1: 136
N=C(Cc1cccs1)c1ccc([N+](=O)[O-])cc1: 115